Effects of one substituent, computed (isolated molecules, 298.15 K, from a machine-learned potential, ±2 kJ/mol):

Bond dissociation enthalpy:

substituent: molecule | product | bond dissociation enthalpy (kJ/mol)
cyclopropyl: CS(=O)(=O)C(=C=O)CC1CC1 | CS(=O)(=O)[C]=C=O + [CH2]C1CC1 | 392.3
4-nitrophenyl: CS(=O)(=O)C(=C=O)Cc1ccc([N+](=O)[O-])cc1 | CS(=O)(=O)[C]=C=O + [CH2]c1ccc([N+](=O)[O-])cc1 | 347.2
H: CC(=C=O)S(C)(=O)=O | [CH3] + CS(=O)(=O)[C]=C=O | 399.9
acetamido: CC(=O)NCC(=C=O)S(C)(=O)=O | [CH2]NC(C)=O + CS(=O)(=O)[C]=C=O | 379.5
4-chlorophenyl: CS(=O)(=O)C(=C=O)Cc1ccc(Cl)cc1 | CS(=O)(=O)[C]=C=O + [CH2]c1ccc(Cl)cc1 | 352.3
4-methylphenyl: Cc1ccc(CC(=C=O)S(C)(=O)=O)cc1 | [CH2]c1ccc(C)cc1 + CS(=O)(=O)[C]=C=O | 355.4
cyclobutyl: CS(=O)(=O)C(=C=O)CC1CCC1 | CS(=O)(=O)[C]=C=O + [CH2]C1CCC1 | 399.8
cyanomethyl: CS(=O)(=O)C(=C=O)CCC#N | CS(=O)(=O)[C]=C=O + [CH2]CC#N | 402.5

amino: NC(CCl)CC=O | [CH2]C(N)CCl + [CH]=O | 353.2
cyano: N#CC(CCl)CC=O | [CH2]C(C#N)CCl + [CH]=O | 354.3
H: O=CCCCCl | [CH]=O + [CH2]CCCl | 354.3
nitro: O=CCC(CCl)[N+](=O)[O-] | [CH]=O + [CH2]C(CCl)[N+](=O)[O-] | 352.1
formyl: O=CCC(C=O)CCl | [CH]=O + [CH2]C(C=O)CCl | 355.7
propargyl: C#CCC(CCl)CC=O | C#CCC([CH2])CCl + [CH]=O | 352.8

Oxime formation with NO:

substituent: molecule | product | reaction enthalpy (kJ/mol)
cyano: N#CCC(C=O)Oc1ccccc1 | N#CCC(C=NO)Oc1ccccc1 + O | -61.8
tert-butyl: CC(C)(C)CC(C=O)Oc1ccccc1 | CC(C)(C)CC(C=NO)Oc1ccccc1 + O | -58.3
methyl: CCC(C=O)Oc1ccccc1 | CCC(C=NO)Oc1ccccc1 + O | -56.9
isopropyl: CC(C)CC(C=O)Oc1ccccc1 | CC(C)CC(C=NO)Oc1ccccc1 + O | -56.6
ethyl: CCCC(C=O)Oc1ccccc1 | CCCC(C=NO)Oc1ccccc1 + O | -56.7
H: CC(C=O)Oc1ccccc1 | CC(C=NO)Oc1ccccc1 + O | -56.8